Computed electron affinities of radicals (gas phase, 298.15 K, ±0.4 kcal/mol)

{"radical": "N=CCB([O])O", "anion": "N=CCB([O-])O", "electron_affinity_kcal_per_mol": 73.9}